# Conformers (calculated, gas phase, atoms numbered as in the SMILES, hydrogens last, ±0.1 kcal/mol)

## C=CC(C=C)OC/C=C\CN

conformer,shape,ΔE (kcal/mol)
1,C1-C2-C3-C4 120°; C2-C3-C4-C5 116°; C2-C3-O6-C7 -164°; C3-O6-C7-C8 77°; O6-C7-C8-C9 -115°,0.00
2,C1-C2-C3-C4 -120°; C2-C3-C4-C5 -114°; C2-C3-O6-C7 166°; C3-O6-C7-C8 -73°; O6-C7-C8-C9 118°,0.47
3,C1-C2-C3-C4 -116°; C2-C3-C4-C5 19°; C2-C3-O6-C7 -71°; C3-O6-C7-C8 -73°; O6-C7-C8-C9 119°,0.81
4,C1-C2-C3-C4 116°; C2-C3-C4-C5 119°; C2-C3-O6-C7 70°; C3-O6-C7-C8 175°; O6-C7-C8-C9 128°,1.40
5,C1-C2-C3-C4 -111°; C2-C3-C4-C5 121°; C2-C3-O6-C7 -169°; C3-O6-C7-C8 176°; O6-C7-C8-C9 123°,2.01

## NC[C@@H]([SiH3])COC(F)(F)F

conformer,shape,ΔE (kcal/mol)
1,H11-N1-C2-C3 163°; N1-C2-C3-Si4 -53°; C2-C3-C5-O6 61°; C3-C5-O6-C7 -169°; C5-O6-C7-F8 -58°,0.00
2,H11-N1-C2-C3 -75°; N1-C2-C3-Si4 170°; C2-C3-C5-O6 -73°; C3-C5-O6-C7 179°; C5-O6-C7-F8 180°,0.32
3,H11-N1-C2-C3 -69°; N1-C2-C3-Si4 180°; C2-C3-C5-O6 -172°; C3-C5-O6-C7 179°; C5-O6-C7-F8 62°,1.15
4,H11-N1-C2-C3 69°; N1-C2-C3-Si4 175°; C2-C3-C5-O6 -67°; C3-C5-O6-C7 176°; C5-O6-C7-F8 179°,1.40
5,H11-N1-C2-C3 53°; N1-C2-C3-Si4 -71°; C2-C3-C5-O6 56°; C3-C5-O6-C7 -173°; C5-O6-C7-F8 -59°,1.48